Enthalpies of homolysis (calculated, gas phase, 298.15 K, ±0.6 kcal/mol)

**COC(=O)COC(=O)NC[N+](=O)[O-]**

| bond | radicals formed | enthalpy of homolysis (kcal/mol) |
| --- | --- | --- |
| C-N | [CH2]NC(=O)OCC(=O)OC + O=[N+][O-] | 56.1 |
| C-O | [CH2]C(=O)OC + [O]C(=O)NC[N+](=O)[O-] | 86.0 |
| C-H | COC(=O)COC(=O)N[CH][N+](=O)[O-] + hydrogen atom, [H] | 88.9 |
| C-O | methyl radical, [CH3] + [O]C(=O)COC(=O)NC[N+](=O)[O-] | 90.3 |
| C-C | CO[C]=O + [CH2]OC(=O)NC[N+](=O)[O-] | 91.5 |
| C-H | COC(=O)[CH]OC(=O)NC[N+](=O)[O-] + hydrogen atom, [H] | 93.8 |
| C-N | COC(=O)COC([NH])=O + [CH2][N+](=O)[O-] | 97.7 |
| C-H | [CH2]OC(=O)COC(=O)NC[N+](=O)[O-] + hydrogen atom, [H] | 100.1 |
| C-O | methoxy radical, C[O] + O=[C]COC(=O)NC[N+](=O)[O-] | 100.8 |
| C-N | COC(=O)CO[C]=O + [NH]C[N+](=O)[O-] | 102.9 |
| C-O | COC(=O)C[O] + O=[C]NC[N+](=O)[O-] | 104.1 |
| N-H | COC(=O)COC(=O)[N]C[N+](=O)[O-] + hydrogen atom, [H] | 112.6 |

**COC(=O)COC(=O)NCc1ccccc1**

| bond | radicals formed | enthalpy of homolysis (kcal/mol) |
| --- | --- | --- |
| C-H | COC(=O)COC(=O)N[CH]c1ccccc1 + hydrogen atom, [H] | 83.7 |
| C-O | [CH2]C(=O)OC + [O]C(=O)NCc1ccccc1 | 84.4 |
| C-N | COC(=O)COC([NH])=O + benzyl radical, [CH2]c1ccccc1 | 85.2 |
| C-O | methyl radical, [CH3] + [O]C(=O)COC(=O)NCc1ccccc1 | 89.8 |
| C-C | CO[C]=O + [CH2]OC(=O)NCc1ccccc1 | 91.9 |
| C-H | COC(=O)[CH]OC(=O)NCc1ccccc1 + hydrogen atom, [H] | 93.1 |
| C-C | [CH2]NC(=O)OCC(=O)OC + phenyl radical, [c]1ccccc1 | 97.6 |
| C-H | [CH2]OC(=O)COC(=O)NCc1ccccc1 + hydrogen atom, [H] | 100.0 |
| C-O | methoxy radical, C[O] + O=[C]COC(=O)NCc1ccccc1 | 100.8 |
| C-O | COC(=O)C[O] + O=[C]NCc1ccccc1 | 102.4 |
| C-N | COC(=O)CO[C]=O + [NH]Cc1ccccc1 | 104.8 |
| N-H | COC(=O)COC(=O)[N]Cc1ccccc1 + hydrogen atom, [H] | 109.0 |
| C-H | COC(=O)COC(=O)NCc1[c]cccc1 + hydrogen atom, [H] | 112.5 |
| C-H | COC(=O)COC(=O)NCc1c[c]ccc1 + hydrogen atom, [H] | 112.6 |
| C-H | COC(=O)COC(=O)NCc1cc[c]cc1 + hydrogen atom, [H] | 112.8 |